Calculated bonds broken and formed (isolated molecules, 298.15 K, bond dissociation enthalpies in kJ/mol, ±2 kJ/mol)

CC#CC1C(=O)NC1C#N + O → N#CC1NC(=O)C1O + C#CC
Broken: C-C in CC#CC1C(=O)NC1C#N 523.6, O-H in O 496.4
Formed: C-O in N#CC1NC(=O)C1O 398.5, C-H in C#CC 558.1
ΔH = 1020.0 - 956.6 = 63.4 kJ/mol